Computed geometry (gas phase, Å, at the energy minimum)

9
C2H5FO
H 0.53 -0.07 -1.50
H 0.37 -1.52 -0.48
H -1.11 1.03 -0.34
H 1.93 -0.69 -0.59
C 0.86 -0.56 -0.57
O 0.57 0.27 0.55
H -0.85 1.36 1.42
C -0.75 0.64 0.61
F -1.56 -0.45 0.90
SMILES: COCF